Calculated electron affinities of radicals (gas phase, 298.15 K, machine-learned potential, ±1.9 kJ/mol):

radical,anion,electron affinity (kJ/mol)
[NH]CCC(F)(F)F,[NH-]CCC(F)(F)F,106
[NH]CCC(N)CF,[NH-]CCC(N)CF,115
[NH]C(CF)CCN,[NH-]C(CF)CCN,131
[NH]CCC(N)Oc1ccccc1,[NH-]CCC(N)Oc1ccccc1,121
[NH]CCc1ccc(F)cc1,[NH-]CCc1ccc(F)cc1,102
[NH]CCc1cccs1,[NH-]CCc1cccs1,96